Conformers (calculated, gas phase, atoms numbered as in the SMILES, hydrogens last, ±0.4 kJ/mol)

**C#C/C=C/C=C/C=C/c1ccc(OC)cc1**

conformer: shape | energy above the lowest (kJ/mol)
1: C3-C4-C5-C6 180°; C5-C6-C7-C8 179°; C7-C8-C9-C10 -179°; C11-C12-O13-C14 0° | 0.00
2: C3-C4-C5-C6 180°; C5-C6-C7-C8 180°; C7-C8-C9-C10 -1°; C11-C12-O13-C14 1° | 0.80
3: C3-C4-C5-C6 -20°; C5-C6-C7-C8 179°; C7-C8-C9-C10 179°; C11-C12-O13-C14 0° | 13.88
4: C3-C4-C5-C6 179°; C5-C6-C7-C8 -23°; C7-C8-C9-C10 -9°; C11-C12-O13-C14 -180° | 13.96
5: C3-C4-C5-C6 -180°; C5-C6-C7-C8 24°; C7-C8-C9-C10 -168°; C11-C12-O13-C14 180° | 14.78

**C#C/C=C/C=C/C=C\c1ccc(OC)cc1**

1: C3-C4-C5-C6 179°; C5-C6-C7-C8 175°; C7-C8-C9-C10 143°; C11-C12-O13-C14 -179° | 0.00
2: C3-C4-C5-C6 179°; C5-C6-C7-C8 175°; C7-C8-C9-C10 -38°; C11-C12-O13-C14 -179° | 0.21
3: C3-C4-C5-C6 -20°; C5-C6-C7-C8 -175°; C7-C8-C9-C10 -142°; C11-C12-O13-C14 1° | 13.77
4: C3-C4-C5-C6 178°; C5-C6-C7-C8 32°; C7-C8-C9-C10 42°; C11-C12-O13-C14 -180° | 16.72
5: C3-C4-C5-C6 -178°; C5-C6-C7-C8 -33°; C7-C8-C9-C10 -44°; C11-C12-O13-C14 0° | 16.77

**C#C/C=C/C=C\C=C/c1ccc(OC)cc1**

1: C3-C4-C5-C6 -179°; C5-C6-C7-C8 -173°; C7-C8-C9-C10 -145°; C11-C12-O13-C14 -180° | 0.00
2: C3-C4-C5-C6 -33°; C5-C6-C7-C8 168°; C7-C8-C9-C10 -33°; C11-C12-O13-C14 -178° | 11.86
3: C3-C4-C5-C6 173°; C5-C6-C7-C8 -48°; C7-C8-C9-C10 -30°; C11-C12-O13-C14 3° | 11.90

**CP(C)[C@H]1C[C@H]1c1ccc(Cl)cc1**

1: C1-P2-C4-C5 -158°; C5-C6-C7-C8 -11° | 0.00
2: C1-P2-C4-C5 89°; C5-C6-C7-C8 -44° | 5.97
3: C1-P2-C4-C5 -47°; C5-C6-C7-C8 155° | 13.39

**CP(C)[C@H]1C[C@@H]1c1ccc(Cl)cc1**

1: C1-P2-C4-C5 95°; C5-C6-C7-C8 54° | 0.00
2: C1-P2-C4-C5 64°; C5-C6-C7-C8 145° | 5.31
3: C1-P2-C4-C5 -135°; C5-C6-C7-C8 -139° | 7.54

**CC(=O)NCCN(/C=C/c1ccoc1)[C@]1(F)SCC[C@@H]1C(N)=O**

1: C1-C2-N4-C5 179°; C2-N4-C5-C6 -73°; N4-C5-C6-N7 173°; C5-C6-N7-C8 78°; C6-N7-C8-C9 -1°; hydrogen bond N22-H···O3 1.95 Å | 0.00
2: C1-C2-N4-C5 178°; C2-N4-C5-C6 -76°; N4-C5-C6-N7 172°; C5-C6-N7-C8 -73°; C6-N7-C8-C9 -8° | 0.65
3: C1-C2-N4-C5 178°; C2-N4-C5-C6 -68°; N4-C5-C6-N7 -64°; C5-C6-N7-C8 -72°; C6-N7-C8-C9 -8°; hydrogen bond N22-H···O3 2.10 Å | 5.67
4: C1-C2-N4-C5 175°; C2-N4-C5-C6 -80°; N4-C5-C6-N7 -76°; C5-C6-N7-C8 -69°; C6-N7-C8-C9 -13° | 11.28
5: C1-C2-N4-C5 -174°; C2-N4-C5-C6 63°; N4-C5-C6-N7 49°; C5-C6-N7-C8 -85°; C6-N7-C8-C9 154° | 14.31